## Cross cut from germanium, Ge10H16, heated, 1.5 ps at each temperature, computed

temperature (K),bonds left from before heating,pieces,outcome
300,100%,1,holds its shape
700,100%,1,holds its shape
1100,100%,1,holds its shape
1600,100%,1,holds its shape
2200,100%,1,holds its shape

Relaxed (Å):
Ge (0.05, 0.00, -0.01); Ge (1.45, -1.39, -1.40); Ge (1.44, 1.40, 1.38); Ge (2.83, -2.77, -0.01); Ge (2.84, 0.00, -2.78); Ge (2.83, 0.00, 2.77); Ge (2.84, 2.78, -0.00); Ge (4.22, -1.39, 1.39); Ge (4.23, 1.40, -1.39); Ge (5.62, 0.00, 0.00); H (-0.84, 0.87, -0.89); H (-0.84, -0.87, 0.87); H (0.56, -2.27, -2.29); H (0.56, 2.28, 2.27); H (3.71, -3.67, -0.88); H (1.96, -3.67, 0.87); H (3.71, -0.87, -3.67); H (1.97, 0.88, -3.67); H (3.70, 0.88, 3.67); H (1.96, -0.87, 3.67); H (3.71, 3.67, 0.88); H (1.97, 3.68, -0.88); H (5.11, -2.27, 2.27); H (5.11, 2.28, -2.28); H (6.51, 0.88, 0.88); H (6.51, -0.87, -0.87)

* * *

## Ladder cut from silver, Ag24

Root-mean-square spreads of the atoms along three axes (Å): as cut 5.0 × 3.7 × 0.0, relaxed 3.2 × 1.9 × 1.2

Energy released: 15.2 eV, error not measured

As cut (Å):
Ag (-4.10, 0.01, -0.01); Ag (-4.06, 0.04, 4.05); Ag (-4.04, 0.00, 8.09); Ag (-4.08, 0.02, 12.19); Ag (-4.05, 0.01, 16.22); Ag (-2.04, 0.01, 2.02); Ag (-2.01, -0.03, 6.10); Ag (-2.02, -0.01, 10.14); Ag (-2.02, -0.00, 14.22); Ag (0.01, 0.03, 4.06); Ag (-0.01, 0.01, 8.16); Ag (0.01, -0.02, 12.20); Ag (2.00, 0.02, 2.03); Ag (2.04, -0.00, 6.10); Ag (1.99, -0.02, 14.19); Ag (4.09, -0.02, 0.00); Ag (4.08, 0.04, 4.08); Ag (4.10, -0.04, 8.11); Ag (4.07, -0.01, 12.16); Ag (4.05, 0.02, 16.26); Ag (6.08, -0.03, 2.04); Ag (6.11, -0.03, 6.10); Ag (6.07, 0.03, 10.15); Ag (6.09, 0.01, 14.19)

Relaxed (Å):
Ag -1.68 2.31 8.53
Ag -2.77 -0.03 7.74
Ag -3.67 -2.62 7.54
Ag -4.17 -1.15 9.87
Ag -4.19 1.62 9.43
Ag -0.38 0.90 6.47
Ag -1.18 -1.90 6.60
Ag -1.64 -2.11 9.41
Ag -1.97 0.39 10.56
Ag 1.42 -1.27 6.22
Ag 0.77 -2.92 8.35
Ag 0.26 -0.11 8.96
Ag 2.36 1.25 6.62
Ag 3.21 -3.26 7.05
Ag 0.10 2.26 10.62
Ag 4.93 1.87 5.78
Ag 4.13 -0.81 6.00
Ag 2.85 -1.12 8.73
Ag 2.49 1.49 9.57
Ag 0.85 3.05 7.97
Ag 6.75 -0.07 6.59
Ag 5.44 -1.96 8.13
Ag 4.81 0.81 8.31
Ag 3.65 3.35 7.80

* * *

## Windmill cut from silicon carbide, C11H34Si11, heated, 1.5 ps at each temperature

temperature (K),bonds left from before heating,pieces,outcome
300,100%,1,holds its shape
700,100%,1,holds its shape
1100,100%,1,holds its shape
1600,100%,1,holds its shape
2200,100%,1,bends but holds

Relaxed (Å):
C -3.21 1.01 1.18
Si -2.17 0.06 -6.69
Si -2.16 -0.06 -2.08
Si -2.18 -0.08 2.31
Si -1.92 2.04 0.27
C -1.15 -0.97 -7.86
C -1.16 -1.04 -3.32
C -1.03 -1.13 1.26
C -1.04 1.06 -5.58
C -1.02 0.95 -0.99
C -1.14 1.14 3.28
Si 0.02 0.05 -8.91
Si -0.04 0.01 -4.40
Si 0.06 -0.12 0.12
Si 0.05 2.19 -6.62
Si -0.01 2.06 -2.10
Si -0.28 2.17 1.95
C 1.05 1.16 -7.81
C 1.03 1.09 -3.31
C 1.05 1.06 1.19
C 1.16 3.21 -5.51
Si 2.17 2.19 -4.32
H -3.86 0.45 0.51
H -3.83 1.67 1.79
H -3.02 0.98 -7.48
H -3.07 -0.80 -5.88
H -3.09 0.85 -2.79
H -2.98 -0.98 -1.26
H -3.02 -0.94 3.19
H -2.47 3.26 -0.38
H -1.80 -1.55 -8.51
H -0.56 -1.69 -7.28
H -1.82 -1.64 -3.94
H -0.52 -1.74 -2.76
H -1.63 -1.84 0.67
H -0.39 -1.72 1.92
H -1.68 1.70 -4.97
H -1.79 1.77 3.88
H -0.42 0.66 3.94
H 0.89 -0.82 -9.73
H -0.78 0.90 -9.83
H 0.84 -0.88 -5.19
H 0.93 -1.02 -0.69
H -0.83 3.09 -7.41
H 0.85 2.95 -1.27
H -0.93 2.95 -2.85
H 0.23 3.47 2.43
H 1.74 0.53 -7.23
H 1.67 1.81 -8.43
H 1.67 0.42 -2.72
H 1.62 0.54 1.95
H 1.74 1.65 0.58
H 0.53 3.90 -4.93
H 1.82 3.82 -6.12
H 2.96 3.06 -3.42
H 3.12 1.34 -5.08